## Enthalpies of isomers (computed, gas phase, 298.15 K)

### C6H6F3NO (±0.2 kcal/mol)

isomer: ΔH relative to the lowest isomer listed (kcal/mol)
- N#C[C@@H]1C[C@@H](C(F)(F)F)CO1: 0.0
- N#C[C@@H]1C[C@H](C(F)(F)F)CO1: 0.8

### C5H5BrO (±0.17 kcal/mol)

- C=C/C=C(\Br)C=O: 0.0
- C=C/C=C(/Br)C=O: 2.8

### C15H12BrN (±0.7 kcal/mol)

- N#Cc1ccc(C[C@@H](Br)c2ccccc2)cc1: 0.0
- N#Cc1ccc([C@@H](Br)Cc2ccccc2)cc1: 0.2